**Enthalpies of homolysis, calculated (isolated molecules, 298.15 K, some bonds left out, ±0.5 kcal/mol)**

**CC(=O)Oc1cncc(Br)c1**

bond,radicals formed,enthalpy of homolysis (kcal/mol)
C-C,[CH3] + O=[C]Oc1cncc(Br)c1,94.2
C-O,C[C]=O + [O]c1cncc(Br)c1,76.8
C-O,CC([O])=O + Brc1c[c]cnc1,98.9
C-Br,CC(=O)Oc1c[c]cnc1 + [Br],81.3
C-H,[CH2]C(=O)Oc1cncc(Br)c1 + [H],98.6
C-H,CC(=O)Oc1[c]ncc(Br)c1 + [H],108.6
C-H,CC(=O)Oc1cn[c]c(Br)c1 + [H],109.3
C-H,CC(=O)Oc1[c]c(Br)cnc1 + [H],115.6

**CSCNC(=O)NCC(C)=O**

bond,radicals formed,enthalpy of homolysis (kcal/mol)
C-S,[CH3] + CC(=O)CNC(=O)NC[S],74.9
C-S,C[S] + [CH2]NC(=O)NCC(C)=O,68.1
C-N,[CH2]SC + CC(=O)CNC([NH])=O,85.0
C-N,CSC[NH] + CC(=O)CN[C]=O,95.3
C-N,CSCN[C]=O + CC(=O)C[NH],95.7
C-N,CSCNC([NH])=O + [CH2]C(C)=O,87.0
C-C,[CH2]NC(=O)NCSC + C[C]=O,79.0
C-C,CSCNC(=O)NC[C]=O + [CH3],86.5
C-H,[CH2]SCNC(=O)NCC(C)=O + [H],94.3
C-H,CS[CH]NC(=O)NCC(C)=O + [H],92.3
N-H,CSC[N]C(=O)NCC(C)=O + [H],102.4
N-H,CSCNC(=O)[N]CC(C)=O + [H],103.8
C-H,CSCNC(=O)N[CH]C(C)=O + [H],80.3
C-H,[CH2]C(=O)CNC(=O)NCSC + [H],96.3

**CCc1cc(C(=O)Nc2cccs2)cc(F)c1B(O)O**

bond,radicals formed,enthalpy of homolysis (kcal/mol)
C-C,[CH3] + [CH2]c1cc(C(=O)Nc2cccs2)cc(F)c1B(O)O,77.6
C-C,[CH2]C + O=C(Nc1cccs1)c1c[c]c(B(O)O)c(F)c1,100.8
C-C,CCc1c[c]cc(F)c1B(O)O + O=[C]Nc1cccs1,102.5
C-N,CCc1cc([C]=O)cc(F)c1B(O)O + [NH]c1cccs1,76.0
C-N,CCc1cc(C([NH])=O)cc(F)c1B(O)O + [c]1cccs1,111.8
C-F,CCc1cc(C(=O)Nc2cccs2)c[c]c1B(O)O + [F],125.3
C-B,CCc1[c]c(F)cc(C(=O)Nc2cccs2)c1 + O[B]O,120.3
B-O,CCc1cc(C(=O)Nc2cccs2)cc(F)c1[B]O + [OH],149.2
C-H,[CH2]Cc1cc(C(=O)Nc2cccs2)cc(F)c1B(O)O + [H],102.2
C-H,C[CH]c1cc(C(=O)Nc2cccs2)cc(F)c1B(O)O + [H],90.6
C-H,CCc1[c]c(C(=O)Nc2cccs2)cc(F)c1B(O)O + [H],110.8
N-H,CCc1cc(C(=O)[N]c2cccs2)cc(F)c1B(O)O + [H],83.9
C-H,CCc1cc(C(=O)Nc2[c]ccs2)cc(F)c1B(O)O + [H],116.1
C-H,CCc1cc(C(=O)Nc2c[c]cs2)cc(F)c1B(O)O + [H],115.4
C-H,CCc1cc(C(=O)Nc2cc[c]s2)cc(F)c1B(O)O + [H],117.7
C-H,CCc1cc(C(=O)Nc2cccs2)[c]c(F)c1B(O)O + [H],113.9
O-H,CCc1cc(C(=O)Nc2cccs2)cc(F)c1B([O])O + [H],116.1

**CCC1CCN(C(C)C)CC1**

bond,radicals formed,enthalpy of homolysis (kcal/mol)
C-C,[CH3] + [CH2]C1CCN(C(C)C)CC1,89.5
C-C,[CH2]C + CC(C)N1CC[CH]CC1,88.1
C-N,CCC1CC[N]CC1 + C[CH]C,78.5
C-C,C[CH]N1CCC(CC)CC1 + [CH3],80.8
C-H,[CH2]CC1CCN(C(C)C)CC1 + [H],101.3
C-H,C[CH]C1CCN(C(C)C)CC1 + [H],98.7
C-H,CC[C]1CCN(C(C)C)CC1 + [H],97.6
C-H,CCC1[CH]CN(C(C)C)CC1 + [H],100.9
C-H,CCC1CCN([C](C)C)CC1 + [H],92.1
C-H,[CH2]C(C)N1CCC(CC)CC1 + [H],101.5

**NCc1coc(CN)n1**

bond,radicals formed,enthalpy of homolysis (kcal/mol)
C-N,[NH2] + [CH2]c1coc(CN)n1,74.4
C-C,[CH2]N + NCc1n[c]co1,103.6
C-C,NCc1co[c]n1 + [CH2]N,104.8
C-N,[CH2]c1nc(CN)co1 + [NH2],73.5
N-H,[NH]Cc1coc(CN)n1 + [H],100.7
C-H,N[CH]c1coc(CN)n1 + [H],81.3
C-H,NCc1[c]oc(CN)n1 + [H],121.1
C-H,N[CH]c1nc(CN)co1 + [H],79.1
N-H,[NH]Cc1nc(CN)co1 + [H],100.9

**CS(=O)(=O)c1conn1**

bond,radicals formed,enthalpy of homolysis (kcal/mol)
C-S,[CH3] + O=[S](=O)c1conn1,74.9
C-S,C[S](=O)=O + [c]1conn1,86.2
C-H,[CH2]S(=O)(=O)c1conn1 + [H],104.8

**O=[N+]([O-])c1ccccc1Br**

bond,radicals formed,enthalpy of homolysis (kcal/mol)
C-Br,O=[N+]([O-])c1[c]cccc1 + [Br],77.7
C-H,O=[N+]([O-])c1[c]cccc1Br + [H],115.3
C-H,O=[N+]([O-])c1c[c]ccc1Br + [H],114.1
C-H,O=[N+]([O-])c1cc[c]cc1Br + [H],113.5
C-H,O=[N+]([O-])c1ccc[c]c1Br + [H],114.3
C-N,O=[N+][O-] + Brc1[c]cccc1,67.7

**C=CCOc1cccc(NC(C)=O)c1**

bond,radicals formed,enthalpy of homolysis (kcal/mol)
C-C,[CH]=C + [CH2]Oc1cccc(NC(C)=O)c1,98.3
C-O,[CH2]C=C + CC(=O)Nc1cccc([O])c1,52.4
C-O,C=CC[O] + CC(=O)Nc1c[c]ccc1,102.7
C-N,C=CCOc1c[c]ccc1 + CC([NH])=O,110.3
C-N,C=CCOc1cccc([NH])c1 + C[C]=O,83.1
C-C,C=CCOc1cccc(N[C]=O)c1 + [CH3],87.9
C-H,[CH]=CCOc1cccc(NC(C)=O)c1 + [H],111.2
C-H,C=[C]COc1cccc(NC(C)=O)c1 + [H],109.3
C-H,C=C[CH]Oc1cccc(NC(C)=O)c1 + [H],82.2
C-H,C=CCOc1[c]ccc(NC(C)=O)c1 + [H],114.2
C-H,C=CCOc1c[c]cc(NC(C)=O)c1 + [H],112.7
C-H,C=CCOc1cc[c]c(NC(C)=O)c1 + [H],114.0
N-H,C=CCOc1cccc([N]C(C)=O)c1 + [H],95.9
C-H,[CH2]C(=O)Nc1cccc(OCC=C)c1 + [H],98.1
C-H,C=CCOc1[c]c(NC(C)=O)ccc1 + [H],111.7